Calculated positions (bohr) and forces (hartree/bohr, ±0.00018), one bond to hydrogen stretched or pressed. Atoms in the order of the SMILES, hydrogens last

molecule,bond,relaxed length (bohr),length (bohr),"force on H, away from its neighbour (hartree/bohr)",energy above the relaxed shape (hartree)
O=C(O)CC[SiH2]CF,C5–H12,2.061,1.813,0.1239,0.0135

O=C(O)CC[SiH2]CF

17
positions, forces
O 2.764 -2.215 -1.461 0.0002 0.0000 0.0005
C 0.782 -1.874 -2.526 -0.0007 0.0000 0.0002
O 0.604 -1.624 -5.049 0.0006 -0.0002 0.0000
C -1.769 -1.757 -1.277 -0.0015 0.0017 -0.0014
C -1.578 -1.591 1.598 -0.0788 0.0794 -0.0379
Si -0.699 1.596 2.863 -0.0012 0.0010 -0.0005
C 2.042 3.047 1.106 -0.0001 0.0005 0.0000
F 1.322 3.407 -1.430 0.0000 -0.0001 0.0000
H 2.306 -1.736 -5.695 -0.0004 0.0001 0.0000
H -2.807 -0.181 -2.103 0.0001 -0.0003 -0.0003
H -2.767 -3.468 -1.857 0.0000 0.0000 0.0000
H -0.372 -2.812 2.184 0.0826 -0.0833 0.0400
H -3.396 -2.098 2.434 -0.0009 0.0016 -0.0007
H 0.005 1.405 5.560 0.0000 -0.0002 0.0000
H -2.869 3.336 2.600 0.0001 0.0001 0.0002
H 2.559 4.892 1.866 0.0000 0.0000 0.0000
H 3.707 1.838 1.108 0.0002 -0.0002 0.0000